## Geometry (calculated, isolated molecules, Å, at the energy minimum)

24
C7H14O3
H -0.7758 2.4731 1.8180
H -2.3283 -3.4782 -1.7250
H 2.4567 1.3349 -1.8718
H 0.5562 1.4810 2.4029
H 1.0153 -0.7932 1.2730
O 1.6574 1.3440 0.0393
H 2.1449 2.9433 -1.1818
C -0.4580 1.4484 2.0080
H 0.2456 0.6610 -1.2957
C 2.4717 1.9249 -0.9501
C -0.0415 -0.7903 1.0205
H -1.0997 -2.4190 -2.4569
H 3.4856 1.9545 -0.5617
H -1.1144 1.0253 2.7674
C 0.3118 1.2579 -0.3784
O -0.1470 -1.6411 -0.1355
H -0.5894 -3.7973 -1.4958
C -1.3518 -3.0276 -1.5906
H -0.6240 -1.2218 1.8316
H -1.5436 0.5703 0.3772
C -1.3629 -2.1684 -0.3613
H -0.0752 2.2610 -0.5993
O -2.3230 -1.9667 0.3382
C -0.5105 0.6241 0.7276
SMILES: COC[C@H](C)COC(C)=O

22
C6H14OS
C -0.0891 0.9667 0.3756
O -0.9447 1.0574 -0.7443
H 1.3864 -0.4388 2.2302
H 0.1079 -1.8947 -2.3633
H -0.1287 1.8994 0.9521
C -0.5175 -1.5231 0.4883
H 0.2937 0.6792 3.0552
H 0.0176 -1.0599 3.1525
H 1.8759 -1.7757 -2.3724
H -1.2836 2.1451 -2.4135
H 0.8959 -0.3696 -1.9115
H 0.4299 2.0332 -1.9507
C -0.5216 -0.1939 1.2454
H -0.6677 3.0889 -1.0383
H -1.5596 -0.0108 1.5403
H 0.9496 0.8208 0.0495
C -0.5936 2.1380 -1.5747
C 0.3453 -0.2546 2.4956
C 0.9689 -1.4523 -1.8668
S 1.0897 -2.0465 -0.1690
H -1.2184 -1.4921 -0.3442
H -0.8366 -2.3167 1.1642
SMILES: COC[C@H](C)CSC

27
C8H18S
H 0.5535 -2.1528 -0.4838
H 1.6251 -1.0130 1.4390
C -3.2965 0.4768 -1.7046
C -0.6603 0.2565 0.2948
H -2.1374 -0.4904 1.6869
C 1.5463 -1.7140 -0.5789
C -1.4363 1.5456 0.0265
H 1.0552 1.3360 0.9904
H 1.6468 -1.3256 -1.5951
H -0.7465 0.2840 2.4512
H 2.2763 -2.5139 -0.4551
H 1.0604 1.0296 -0.7369
C 1.7859 -0.6046 0.4377
H 3.9307 -0.9304 0.5326
C 3.2276 -0.1167 0.3545
H 3.4230 0.6678 1.0859
C 0.8347 0.5741 0.2342
H -4.3444 0.4136 -1.9870
H -0.8959 -0.4492 -0.5065
H 3.4320 0.2914 -0.6373
H -2.8999 -0.5309 -1.6062
H -2.7531 1.0139 -2.4804
H -1.2967 2.2399 0.8583
H -1.0559 2.0353 -0.8726
S -3.2260 1.3752 -0.1460
H -0.5910 -1.3359 1.7711
C -1.0578 -0.3624 1.6271
SMILES: CSC[C@H](C)CC(C)C